Calculated proton affinities (isolated molecules, 298.15 K, ±1.9 kJ/mol)

NCc1nc(N)c[nH]1

ion formed            atom  proton affinity (kJ/mol)
NCc1[nH]cc(N)[nH+]1   N     982.6
Nc1c[nH]c(C[NH3+])n1  N     934.7
NCc1nc([NH3+])c[nH]1  N     914.8

NCc1nc(S)c[nH]1

ion formed            atom  proton affinity (kJ/mol)
NCc1[nH]cc(S)[nH+]1   N     966.8
[NH3+]Cc1nc(S)c[nH]1  N     918.0
NCc1nc([SH2+])c[nH]1  S     827.5

Nc1c[nH]c(Cl)n1

ion formed            atom  proton affinity (kJ/mol)
Nc1c[nH]c(Cl)[nH+]1   N     929.1
[NH3+]c1c[nH]c(Cl)n1  N     877.1

Nc1c[nH]c(S)n1

ion formed           atom  proton affinity (kJ/mol)
Nc1c[nH]c(S)[nH+]1   N     950.5
[NH3+]c1c[nH]c(S)n1  N     889.4
Nc1c[nH]c([SH2+])n1  S     775.6

Nc1c[nH]cn1

ion formed        atom  proton affinity (kJ/mol)
Nc1c[nH]c[nH+]1   N     953.2
[NH3+]c1c[nH]cn1  N     893.5

Nc1nc(C=O)c[nH]1

ion formed             atom  proton affinity (kJ/mol)
Nc1[nH]cc(C=O)[nH+]1   N     946.3
Nc1nc(C=[OH+])c[nH]1   O     904.0
[NH3+]c1nc(C=O)c[nH]1  N     809.8